Computed conformers (gas phase, atoms numbered as in the SMILES, hydrogens last, from a machine-learned potential, ±0.1 kcal/mol)

O=[N+]([O-])C#CCc1cc(S[C@H]2CCCC[C@H]3COCC[C@H]32)ccn1:

conformer: shape | energy above the lowest (kcal/mol)
1: C5-C6-C7-C8 10°; C8-C9-S10-C11 20°; C9-S10-C11-C12 68°; C15 on C16 axial; C11 on C21 equatorial | 0.00
2: C5-C6-C7-C8 68°; C8-C9-S10-C11 -2°; C9-S10-C11-C12 160°; C15 on C16 axial; C11 on C21 equatorial | 0.08
3: C5-C6-C7-C8 -4°; C8-C9-S10-C11 -179°; C9-S10-C11-C12 72°; C15 on C16 axial; C11 on C21 equatorial | 1.53
4: C5-C6-C7-C8 -29°; C8-C9-S10-C11 110°; C9-S10-C11-C12 -179°; C15 on C16 axial; C11 on C21 equatorial | 1.72
5: C5-C6-C7-C8 4°; C8-C9-S10-C11 -164°; C9-S10-C11-C12 67°; C15 on C16 axial; C11 on C21 equatorial | 1.74

O=[N+]([O-])C#CCc1cc(S[C@H]2CCCC[C@@H]3COCC[C@@H]32)ccn1:

1: C5-C6-C7-C8 0°; C8-C9-S10-C11 -30°; C9-S10-C11-C12 147°; C15 on C16 axial; C11 on C21 equatorial | 0.00
2: C5-C6-C7-C8 12°; C8-C9-S10-C11 -97°; C9-S10-C11-C12 -68°; C15 on C16 axial; C11 on C21 equatorial | 0.41
3: C5-C6-C7-C8 38°; C8-C9-S10-C11 -94°; C9-S10-C11-C12 -57°; C15 on C16 axial; C11 on C21 equatorial | 0.73
4: C5-C6-C7-C8 -1°; C8-C9-S10-C11 -179°; C9-S10-C11-C12 -67°; C15 on C16 axial; C11 on C21 equatorial | 1.38
5: C5-C6-C7-C8 -31°; C8-C9-S10-C11 133°; C9-S10-C11-C12 147°; C15 on C16 axial; C11 on C21 equatorial | 2.03

O=[N+]([O-])C#CN1CSC[C@H]1O:

conformer: shape; energy above the lowest (kcal/mol)
1: C9-C10-O11-H17 51°; 0.00
2: C9-C10-O11-H17 52°; 0.01
3: C9-C10-O11-H17 179°; 1.10
4: C9-C10-O11-H17 56°; 2.99
5: C9-C10-O11-H17 -173°; 3.50

O=[N+]([O-])/C(=C/C1CCC1)[C@H]1CCOO1:

conformer: shape | energy above the lowest (kcal/mol)
1: O1-N2-C4-C5 179°; C4-C5-C6-C7 -95°; N2-C4-C10-C11 72° | 0.00
2: O1-N2-C4-C5 174°; C4-C5-C6-C7 -127°; N2-C4-C10-C11 -48° | 1.36
3: O1-N2-C4-C5 163°; C4-C5-C6-C7 -100°; N2-C4-C10-C11 86° | 1.47
4: O1-N2-C4-C5 -3°; C4-C5-C6-C7 -177°; N2-C4-C10-C11 72° | 1.50

O=[N+]([O-])/C(=C\C1CCC1)[C@H]1CCOO1:

1: O1-N2-C4-C5 24°; C4-C5-C6-C7 -99°; N2-C4-C10-C11 63° | 0.00
2: O1-N2-C4-C5 166°; C4-C5-C6-C7 -166°; N2-C4-C10-C11 76° | 0.22
3: O1-N2-C4-C5 -139°; C4-C5-C6-C7 153°; N2-C4-C10-C11 -64° | 2.03

O=[N+]([O-])/C(=C/[C@H]1CSC[C@H]2CCC[C@H]21)c1cccc2nncnc12:

1: O1-N2-C4-C5 0°; C4-C5-C6-C7 144°; N2-C4-C15-C16 103°; C5 on C6 equatorial; C11 on C10 equatorial; C13 on C14 axial | 0.00
2: O1-N2-C4-C5 175°; C4-C5-C6-C7 149°; N2-C4-C15-C16 109°; C5 on C6 equatorial; C11 on C10 equatorial; C13 on C14 axial | 0.02
3: O1-N2-C4-C5 171°; C4-C5-C6-C7 119°; N2-C4-C15-C16 112° | 2.53
4: O1-N2-C4-C5 166°; C4-C5-C6-C7 142°; N2-C4-C15-C16 114° | 3.27